Computed conformers of C[Si](C)(C)[C@@H]1CC[C@H]2CCCCC[C@@H]21 (gas phase, atoms numbered as in the SMILES, hydrogens last, machine-learned potential, ±0.4 kJ/mol)

conformer: shape, energy above the lowest (kJ/mol)
- 1: C1-Si2-C5-C6 -55°, 0.0
- 2: C1-Si2-C5-C6 -170°, 2.6
- 3: C1-Si2-C5-C6 77°, 3.2
- 4: C1-Si2-C5-C6 -57°, 8.6
- 5: C1-Si2-C5-C6 53°, 8.8